Calculated bond lengths and angles (isolated molecules, atoms numbered as in the SMILES, hydrogens last)

C=CC/C(=N/CC1CCC1)OC:

bond	length (Å)
C1=C2	1.331
C2-C3	1.504
C3-C4	1.503
C4=N5	1.266
N5-C6	1.456
C6-C7	1.514
C7-C8	1.545
C8-C9	1.544
C9-C10	1.545
C4-O11	1.367
O11-C12	1.422
C10-C7	1.547

angle	value (degrees)
C1-C2-C3	125.5
C2-C3-C4	114.3
C3-C4-N5	119.7
C3-C4-O11	118.6
N5-C4-O11	121.6
C4-N5-C6	119.5
N5-C6-C7	110.4
C6-C7-C8	117.7
C6-C7-C10	118.9
C8-C7-C10	88.2
C7-C8-C9	88.4
C8-C9-C10	88.3
C9-C10-C7	88.3
C4-O11-C12	118.8

C=CC/C(=N\CC1CCC1)OC:

bond	length (Å)
C1=C2	1.331
C2-C3	1.504
C3-C4	1.505
C4=N5	1.266
N5-C6	1.451
C6-C7	1.518
C7-C8	1.546
C8-C9	1.545
C9-C10	1.545
C4-O11	1.352
O11-C12	1.424
C10-C7	1.545

angle	value (degrees)
C1-C2-C3	125.6
C2-C3-C4	113.7
C3-C4-N5	129.2
C3-C4-O11	110.2
N5-C4-O11	120.6
C4-N5-C6	119.4
N5-C6-C7	111.5
C6-C7-C8	119.5
C6-C7-C10	119.7
C8-C7-C10	88.2
C7-C8-C9	88.2
C8-C9-C10	88.2
C9-C10-C7	88.2
C4-O11-C12	115.5

C=CC/C(=N/CCO)OC:

bond	length (Å)
C1=C2	1.331
C2-C3	1.505
C3-C4	1.501
C4=N5	1.267
N5-C6	1.458
C6-C7	1.514
C7-O8	1.414
C4-O9	1.359
O9-C10	1.424

angle	value (degrees)
C1-C2-C3	125.1
C2-C3-C4	113.4
C3-C4-N5	120.3
C3-C4-O9	119.5
N5-C4-O9	120.1
C4-N5-C6	117.9
N5-C6-C7	107.6
C6-C7-O8	110.7
C4-O9-C10	119.4